Computed reaction enthalpies from bond strengths (gas phase, 298.15 K, bond dissociation enthalpies in kJ/mol, ±2 kJ/mol)

CC(=O)c1ccccc1C1CC1 + OO → Oc1ccccc1C1CC1 + CC(=O)O
Broken: C-C in CC(=O)c1ccccc1C1CC1 393, O-O in OO 210
Formed: C-O in Oc1ccccc1C1CC1 468, C-O in CC(=O)O 457
ΔH = 603 - 925 = -322 kJ/mol